# Reaction enthalpies from bond strengths (computed, gas phase, 298.15 K, bond dissociation enthalpies in kJ/mol, ±2 kJ/mol)

CC(=O)Nc1cccc2ccc(C(=O)O)cc12 + N → NC(=O)O + CC(=O)Nc1cccc2ccccc12: ΔH -7 kJ/mol
  broken: C-C in CC(=O)Nc1cccc2ccc(C(=O)O)cc12 451, N-H in N 449
  formed: C-N in NC(=O)O 435, C-H in CC(=O)Nc1cccc2ccccc12 472

Nc1nc(Cc2ccccc2)cs1 + C → CCc1csc(N)n1 + c1ccccc1: ΔH 20 kJ/mol
  broken: C-C in Nc1nc(Cc2ccccc2)cs1 376, C-H in C 438
  formed: C-C in CCc1csc(N)n1 323, C-H in c1ccccc1 471

COP(C)(=O)OCc1ccc(N)cc1 + CCl → C + COP(C)(=O)OCc1ccc(N)c(Cl)c1: ΔH -25 kJ/mol
  broken: H-C in COP(C)(=O)OCc1ccc(N)cc1 474, C-Cl in CCl 350
  formed: H-C in C 438, C-Cl in COP(C)(=O)OCc1ccc(N)c(Cl)c1 411

C=C(C)CC(=O)N=CCC + BrBr → CCC=NC(=O)CBr + C=C(C)Br: ΔH -14 kJ/mol
  broken: C-C in C=C(C)CC(=O)N=CCC 389, Br-Br in BrBr 192
  formed: C-Br in CCC=NC(=O)CBr 264, C-Br in C=C(C)Br 331

O=C(CC1CC1)Oc1ccccc1 + N → NCC(=O)Oc1ccccc1 + C1CC1: ΔH 46 kJ/mol
  broken: C-C in O=C(CC1CC1)Oc1ccccc1 397, N-H in N 449
  formed: C-N in NCC(=O)Oc1ccccc1 345, C-H in C1CC1 455